# Computed enthalpies of homolysis (gas phase, 298.15 K, some bonds left out, machine-learned potential, ±0.4 kcal/mol)

## NCCP

bond,radicals formed,enthalpy of homolysis (kcal/mol)
C-P,[CH2]CN + [PH2],71.3
C-C,[CH2]N + [CH2]P,78.4
P-H,NCC[PH] + [H],82.0
C-N,[NH2] + [CH2]CP,84.0
C-H,N[CH]CP + [H],91.7
C-H,NC[CH]P + [H],96.4
N-H,[NH]CCP + [H],100.1

## C=CCCOOC

bond,radicals formed,enthalpy of homolysis (kcal/mol)
O-O,C=CCC[O] + C[O],38.4
C-O,C=CCCO[O] + [CH3],66.7
C-O,[CH2]CC=C + CO[O],69.1
C-H,C=C[CH]COOC + [H],86.7
C-C,[CH]=C + [CH2]COOC,101.4
C-H,C=[C]CCOOC + [H],107.6
C-H,[CH]=CCCOOC + [H],111.2

## ON=CC1CCSCS1

bond,radicals formed,enthalpy of homolysis (kcal/mol)
N-O,[OH] + [N]=CC1CCSCS1,60.9
C-H,ON=C[C]1CCSCS1 + [H],80.5
O-H,[O]N=CC1CCSCS1 + [H],84.9
C-H,ON=CC1CCS[CH]S1 + [H],89.5
C-C,[CH]=NO + [CH]1CCSCS1,89.5
C-H,ON=CC1C[CH]SCS1 + [H],93.8
C-H,ON=CC1[CH]CSCS1 + [H],97.2
C-H,ON=[C]C1CCSCS1 + [H],104.8